**Computed electron affinities of radicals (gas phase, 298.15 K, ±1.9 kJ/mol)**

{"radical": "CSC1=NN=C(F)[N]1", "anion": "CSc1nnc(F)[n-]1", "electron_affinity_kj_per_mol": 316}
{"radical": "CSC1=NN=C(N(C)C)[N]1", "anion": "CSc1nnc(N(C)C)[n-]1", "electron_affinity_kj_per_mol": 233}
{"radical": "CSC1=NN=C[N]1", "anion": "CSc1nnc[n-]1", "electron_affinity_kj_per_mol": 299}